# Calculated bond lengths and angles (gas phase, atoms numbered as in the SMILES, hydrogens last)

## c1cc(C[C@@H]2C[C@@H]3[C@@H]4CCCC[C@H]4N[C@@H]3C2)nnn1

| bond | length (Å) |
| --- | --- |
| C1:C2 | 1.379 |
| C2:C3 | 1.385 |
| C3-C4 | 1.496 |
| C4-C5 | 1.527 |
| C5-C6 | 1.528 |
| C6-C7 | 1.532 |
| C7-C8 | 1.528 |
| C8-C9 | 1.518 |
| C9-C10 | 1.531 |
| C10-C11 | 1.530 |
| C11-C12 | 1.531 |
| C12-C13 | 1.511 |
| C13-N14 | 1.464 |
| N14-C15 | 1.477 |
| C15-C16 | 1.535 |
| C3:N17 | 1.342 |
| N17:N18 | 1.321 |
| N18:N19 | 1.322 |
| N19:C1 | 1.336 |
| C16-C5 | 1.528 |
| C15-C7 | 1.572 |
| C13-C8 | 1.527 |

| angle | value (degrees) |
| --- | --- |
| C2-C1-N19 | 122.3 |
| C1-C2-C3 | 115.8 |
| C2-C3-C4 | 123.6 |
| C2-C3-N17 | 120.4 |
| C4-C3-N17 | 115.9 |
| C3-C4-C5 | 111.5 |
| C4-C5-C6 | 113.4 |
| C4-C5-C16 | 114.5 |
| C6-C5-C16 | 102.1 |
| C5-C6-C7 | 104.1 |
| C6-C7-C8 | 116.5 |
| C6-C7-C15 | 105.0 |
| C8-C7-C15 | 102.9 |
| C7-C8-C9 | 120.8 |

## c1cc(C[C@@H]2C[C@@H]3[C@H]4CCCC[C@@H]4N[C@@H]3C2)nnn1

| bond | length (Å) |
| --- | --- |
| C1:C2 | 1.379 |
| C2:C3 | 1.385 |
| C3-C4 | 1.496 |
| C4-C5 | 1.527 |
| C5-C6 | 1.532 |
| C6-C7 | 1.533 |
| C7-C8 | 1.526 |
| C8-C9 | 1.516 |
| C9-C10 | 1.531 |
| C10-C11 | 1.530 |
| C11-C12 | 1.532 |
| C12-C13 | 1.513 |
| C13-N14 | 1.460 |
| N14-C15 | 1.473 |
| C15-C16 | 1.529 |
| C3:N17 | 1.342 |
| N17:N18 | 1.320 |
| N18:N19 | 1.322 |
| N19:C1 | 1.336 |
| C16-C5 | 1.528 |
| C15-C7 | 1.563 |
| C13-C8 | 1.520 |

| angle | value (degrees) |
| --- | --- |
| C2-C1-N19 | 122.3 |
| C1-C2-C3 | 115.9 |
| C2-C3-C4 | 123.7 |
| C2-C3-N17 | 120.4 |
| C4-C3-N17 | 115.9 |
| C3-C4-C5 | 111.3 |
| C4-C5-C6 | 114.4 |
| C4-C5-C16 | 113.7 |
| C6-C5-C16 | 102.5 |
| C5-C6-C7 | 104.4 |
| C6-C7-C8 | 117.4 |
| C6-C7-C15 | 105.7 |
| C8-C7-C15 | 103.6 |
| C7-C8-C9 | 119.7 |

## c1cc(C[C@@H]2C[C@@H]3[C@H]4CCCC[C@@H]4N[C@H]3C2)nnn1

| bond | length (Å) |
| --- | --- |
| C1:C2 | 1.380 |
| C2:C3 | 1.384 |
| C3-C4 | 1.496 |
| C4-C5 | 1.531 |
| C5-C6 | 1.564 |
| C6-C7 | 1.516 |
| C7-C8 | 1.514 |
| C8-C9 | 1.516 |
| C9-C10 | 1.532 |
| C10-C11 | 1.531 |
| C11-C12 | 1.533 |
| C12-C13 | 1.514 |
| C13-N14 | 1.488 |
| N14-C15 | 1.466 |
| C15-C16 | 1.515 |
| C3:N17 | 1.343 |
| N17:N18 | 1.319 |
| N18:N19 | 1.323 |
| N19:C1 | 1.335 |
| C16-C5 | 1.565 |
| C15-C7 | 1.520 |
| C13-C8 | 1.542 |

| angle | value (degrees) |
| --- | --- |
| C2-C1-N19 | 122.3 |
| C1-C2-C3 | 115.9 |
| C2-C3-C4 | 123.8 |
| C2-C3-N17 | 120.4 |
| C4-C3-N17 | 115.8 |
| C3-C4-C5 | 111.3 |
| C4-C5-C6 | 112.5 |
| C4-C5-C16 | 111.9 |
| C6-C5-C16 | 106.6 |
| C5-C6-C7 | 102.0 |
| C6-C7-C8 | 129.4 |
| C6-C7-C15 | 101.0 |
| C8-C7-C15 | 99.3 |
| C7-C8-C9 | 122.9 |

## CC(=O)c1cccc(NCN)c1

| bond | length (Å) |
| --- | --- |
| C1-C2 | 1.507 |
| C2=O3 | 1.215 |
| C2-C4 | 1.496 |
| C4:C5 | 1.396 |
| C5:C6 | 1.388 |
| C6:C7 | 1.389 |
| C7:C8 | 1.402 |
| C8-N9 | 1.389 |
| N9-C10 | 1.452 |
| C10-N11 | 1.450 |
| C8:C12 | 1.396 |
| C12:C4 | 1.390 |

| angle | value (degrees) |
| --- | --- |
| C1-C2-O3 | 120.9 |
| C1-C2-C4 | 118.4 |
| O3-C2-C4 | 120.7 |
| C2-C4-C5 | 122.0 |
| C2-C4-C12 | 117.9 |
| C5-C4-C12 | 120.1 |
| C4-C5-C6 | 119.0 |
| C5-C6-C7 | 121.0 |
| C6-C7-C8 | 120.4 |
| C7-C8-N9 | 122.0 |
| C7-C8-C12 | 118.3 |
| N9-C8-C12 | 119.6 |
| C8-N9-C10 | 120.8 |
| N9-C10-N11 | 117.9 |

## NCc1cccc(/C=C\C=O)c1

| bond | length (Å) |
| --- | --- |
| N1-C2 | 1.460 |
| C2-C3 | 1.508 |
| C3:C4 | 1.391 |
| C4:C5 | 1.392 |
| C5:C6 | 1.386 |
| C6:C7 | 1.400 |
| C7-C8 | 1.470 |
| C8=C9 | 1.345 |
| C9-C10 | 1.469 |
| C10=O11 | 1.214 |
| C7:C12 | 1.396 |
| C12:C3 | 1.394 |

| angle | value (degrees) |
| --- | --- |
| N1-C2-C3 | 111.0 |
| C2-C3-C4 | 120.8 |
| C2-C3-C12 | 120.1 |
| C4-C3-C12 | 119.1 |
| C3-C4-C5 | 120.5 |
| C4-C5-C6 | 120.1 |
| C5-C6-C7 | 120.3 |
| C6-C7-C8 | 118.9 |
| C6-C7-C12 | 119.0 |
| C8-C7-C12 | 122.1 |
| C7-C8-C9 | 127.4 |
| C8-C9-C10 | 125.4 |
| C9-C10-O11 | 122.4 |
| C7-C12-C3 | 121.0 |

## CN[C@@H]1CO[C@H]1S(=O)(=O)Nc1cc(O)ccc1CO

| bond | length (Å) |
| --- | --- |
| C1-N2 | 1.458 |
| N2-C3 | 1.445 |
| C3-C4 | 1.536 |
| C4-O5 | 1.459 |
| O5-C6 | 1.426 |
| C6-S7 | 1.796 |
| S7=O8 | 1.427 |
| S7=O9 | 1.426 |
| S7-N10 | 1.641 |
| N10-C11 | 1.424 |
| C11:C12 | 1.391 |
| C12:C13 | 1.389 |
| C13-O14 | 1.362 |
| C13:C15 | 1.389 |
| C15:C16 | 1.388 |
| C16:C17 | 1.391 |
| C17-C18 | 1.510 |
| C18-O19 | 1.420 |
| C6-C3 | 1.531 |
| C17:C11 | 1.405 |

| angle | value (degrees) |
| --- | --- |
| C1-N2-C3 | 111.4 |
| N2-C3-C4 | 113.8 |
| N2-C3-C6 | 112.6 |
| C4-C3-C6 | 84.5 |
| C3-C4-O5 | 91.3 |
| C4-O5-C6 | 91.2 |
| O5-C6-S7 | 111.7 |
| O5-C6-C3 | 92.7 |
| S7-C6-C3 | 113.0 |
| C6-S7-O8 | 105.5 |
| C6-S7-O9 | 108.7 |
| C6-S7-N10 | 104.3 |
| O8-S7-O9 | 121.3 |
| O8-S7-N10 | 110.4 |